Enthalpies of isomers, calculated (gas phase, 298.15 K)

C13H11N5OS2 (±0.9 kcal/mol):

{"isomer": "O[C@H](c1cc(CSc2ncccn2)ccn1)c1ncns1", "enthalpy_above_the_lowest_of_these_kcal_per_mol": 0.0}
{"isomer": "NNc1ccccc1Sc1ccnc2sc(/C=N/O)nc12", "enthalpy_above_the_lowest_of_these_kcal_per_mol": 46.8}

C6H9F3O2S (±0.5 kcal/mol):

{"isomer": "O[C@H]1CCC[C@@H](OC(F)(F)F)S1", "enthalpy_above_the_lowest_of_these_kcal_per_mol": 0.0}
{"isomer": "FC(F)(F)O[C@H]1CCO[C@H](S)C1", "enthalpy_above_the_lowest_of_these_kcal_per_mol": 6.0}
{"isomer": "CO[C@]1(C(F)(F)F)CCOCS1", "enthalpy_above_the_lowest_of_these_kcal_per_mol": 26.1}

C8H13F3N2O3S (±0.3 kcal/mol):

{"isomer": "CC(=O)N1C[C@H](C(F)(F)F)CN[C@H]1S(C)(=O)=O", "enthalpy_above_the_lowest_of_these_kcal_per_mol": 0.0}
{"isomer": "CC(=O)N1C[C@H](C(F)(F)F)CN[C@@H]1S(C)(=O)=O", "enthalpy_above_the_lowest_of_these_kcal_per_mol": 1.9}